**Computed conformers (isolated molecules, atoms numbered as in the SMILES, hydrogens last, from a machine-learned potential, ±0.4 kJ/mol)**

**C=C[C@@H]1CC[C@@H](c2ccccc2)[C@@H](S)C1**

conformer,shape,ΔE (kJ/mol)
1,C1-C2-C3-C4 -119°; C5-C6-C7-C8 -156°; C6-C13-S14-H31 -62°; C2 on C3 equatorial; C7 on C6 equatorial; S14 on C13 axial,0.00
2,C1-C2-C3-C4 3°; C5-C6-C7-C8 -156°; C6-C13-S14-H31 -62°; C2 on C3 equatorial; C7 on C6 equatorial; S14 on C13 axial,1.28
3,C1-C2-C3-C4 -120°; C5-C6-C7-C8 -155°; C6-C13-S14-H31 165°; C2 on C3 equatorial; C7 on C6 equatorial; S14 on C13 axial,5.90
4,C1-C2-C3-C4 2°; C5-C6-C7-C8 -151°; C6-C13-S14-H31 69°; C2 on C3 equatorial; C7 on C6 equatorial; S14 on C13 axial,7.82

**C=C[C@@H]1CC[C@H](c2ccccc2)[C@@H](S)C1**

conformer,shape,ΔE (kJ/mol)
1,C1-C2-C3-C4 -11°; C5-C6-C7-C8 -64°; C6-C13-S14-H31 -57°; C2 on C3 axial; C7 on C6 equatorial; S14 on C13 equatorial,0.00
2,C1-C2-C3-C4 -118°; C5-C6-C7-C8 115°; C6-C13-S14-H31 -58°; C2 on C3 axial; C7 on C6 equatorial; S14 on C13 equatorial,1.20
3,C1-C2-C3-C4 136°; C5-C6-C7-C8 114°; C6-C13-S14-H31 68°; C2 on C3 axial; C7 on C6 equatorial; S14 on C13 equatorial,4.60
4,C1-C2-C3-C4 -121°; C5-C6-C7-C8 115°; C6-C13-S14-H31 166°; C2 on C3 axial; C7 on C6 equatorial; S14 on C13 equatorial,5.73
5,C1-C2-C3-C4 -120°; C5-C6-C7-C8 174°; C6-C13-S14-H31 175°; C2 on C3 equatorial; C7 on C6 axial; S14 on C13 axial,12.52

**CC(=O)[C@@H]1C[C@@H](C(=O)O)CC[C@H]1S(C)(=O)=O**

conformer,shape,ΔE (kJ/mol)
1,C1-C2-C4-C5 -106°; C5-C6-C7-O8 9°; C6-C7-O9-H24 -180°; C11-C12-S13-C14 54°; C2 on C4 equatorial; C7 on C6 axial; S13 on C12 equatorial,0.00
2,C1-C2-C4-C5 -50°; C5-C6-C7-O8 -2°; C6-C7-O9-H24 180°; C11-C12-S13-C14 -70°; C2 on C4 axial; C7 on C6 equatorial; S13 on C12 axial,1.72
3,C1-C2-C4-C5 58°; C5-C6-C7-O8 125°; C6-C7-O9-H24 -179°; C11-C12-S13-C14 76°; C2 on C4 equatorial; C7 on C6 axial; S13 on C12 equatorial,2.89
4,C1-C2-C4-C5 -47°; C5-C6-C7-O8 118°; C6-C7-O9-H24 180°; C11-C12-S13-C14 -158°; C2 on C4 axial; C7 on C6 equatorial; S13 on C12 axial,6.25
5,C1-C2-C4-C5 61°; C5-C6-C7-O8 57°; C6-C7-O9-H24 -179°; C11-C12-S13-C14 78°; C2 on C4 equatorial; C7 on C6 axial; S13 on C12 equatorial,6.87

**CC(=O)[C@@H]1C[C@H](C(=O)O)CC[C@@H]1S(C)(=O)=O**

conformer,shape,ΔE (kJ/mol)
1,C1-C2-C4-C5 -15°; C5-C6-C7-O8 -7°; C6-C7-O9-H24 179°; C11-C12-S13-C14 124°; C2 on C4 equatorial; C7 on C6 equatorial; S13 on C12 axial,0.00
2,C1-C2-C4-C5 -14°; C5-C6-C7-O8 -121°; C6-C7-O9-H24 180°; C11-C12-S13-C14 124°; C2 on C4 equatorial; C7 on C6 equatorial; S13 on C12 axial,1.29
3,C1-C2-C4-C5 -160°; C5-C6-C7-O8 -44°; C6-C7-O9-H24 177°; C11-C12-S13-C14 -86°; C2 on C4 equatorial; C7 on C6 equatorial; S13 on C12 axial,12.18
4,C1-C2-C4-C5 -178°; C5-C6-C7-O8 -117°; C6-C7-O9-H24 -179°; C11-C12-S13-C14 68°; C2 on C4 equatorial; C7 on C6 equatorial; S13 on C12 axial,16.11
5,C1-C2-C4-C5 -180°; C5-C6-C7-O8 -9°; C6-C7-O9-H24 179°; C11-C12-S13-C14 73°; C2 on C4 equatorial; C7 on C6 equatorial; S13 on C12 axial,17.92

**CC(=O)[C@@H]1C[C@H](C(=O)O)CC[C@H]1S(C)(=O)=O**

conformer,shape,ΔE (kJ/mol)
1,C1-C2-C4-C5 -104°; C5-C6-C7-O8 -110°; C6-C7-O9-H24 -178°; C11-C12-S13-C14 -75°; C2 on C4 equatorial; C7 on C6 equatorial; S13 on C12 equatorial,0.00
2,C1-C2-C4-C5 -101°; C5-C6-C7-O8 102°; C6-C7-O9-H24 178°; C11-C12-S13-C14 -82°; C2 on C4 equatorial; C7 on C6 equatorial; S13 on C12 equatorial,3.50
3,C1-C2-C4-C5 58°; C5-C6-C7-O8 -100°; C6-C7-O9-H24 -178°; C11-C12-S13-C14 77°; C2 on C4 equatorial; C7 on C6 equatorial; S13 on C12 equatorial,7.02
4,C1-C2-C4-C5 -107°; C5-C6-C7-O8 104°; C6-C7-O9-H24 178°; C11-C12-S13-C14 51°; C2 on C4 equatorial; C7 on C6 equatorial; S13 on C12 equatorial,11.41
5,C1-C2-C4-C5 -98°; C5-C6-C7-O8 -30°; C6-C7-O9-H24 177°; C11-C12-S13-C14 -77°,12.17

**CC(=O)[C@@H]1C[C@@H](F)CC[C@@H]1C(N)=O**

conformer,shape,ΔE (kJ/mol)
1,C1-C2-C4-C5 -39°; C9-C10-C11-N12 139°; C10-C11-N12-H26 24°; C2 on C4 equatorial; F7 on C6 axial; C11 on C10 axial; hydrogen bond N12-H···O3 2.15 Å,0.00
2,C1-C2-C4-C5 -150°; C9-C10-C11-N12 -136°; C10-C11-N12-H26 -176°; C2 on C4 equatorial; F7 on C6 axial; C11 on C10 axial; hydrogen bond N12-H···O3 1.96 Å,6.42
3,C1-C2-C4-C5 -95°; C9-C10-C11-N12 33°; C10-C11-N12-H26 -175°; C2 on C4 axial; F7 on C6 equatorial; C11 on C10 equatorial,6.60
4,C1-C2-C4-C5 167°; C9-C10-C11-N12 49°; C10-C11-N12-H26 173°; C2 on C4 equatorial; F7 on C6 axial; C11 on C10 axial,10.19